# Calculated vibrations (gas phase, harmonic)

## CN(C)[C@H]1NC[C@H](OC(F)(F)F)N1P(C)C, C8H17F3N3OP

Vibrational wavenumbers, cm⁻¹: 32, 39, 44, 59, 99, 111, 136, 167, 186, 202, 219, 227, 235, 250, 254, 266, 290, 310, 349, 388, 419, 432, 461, 493, 559, 597, 611, 632, 689, 698, 718, 770, 778, 829, 837, 871, 893, 908, 933, 955, 963, 974, 999, 1027, 1069, 1083, 1100, 1119, 1131, 1176, 1194, 1225, 1230, 1254, 1262, 1307, 1318, 1320, 1325, 1328, 1349, 1384, 1417, 1428, 1433, 1456, 1460, 1470, 1475, 1479, 1485, 1492, 1501, 1504, 1517, 1530, 2982, 2984, 3026, 3032, 3037, 3065, 3077, 3087, 3115, 3118, 3119, 3124, 3128, 3133, 3141, 3154, 3550
Zero-point energy: 168.1 kcal/mol
Entropy at 298.15 K (vibrations below 60 cm^-1 counted as 60): 561.5 J/(mol K)
Rotational constants (GHz): 0.740, 0.322, 0.265

## CN(C)[C@H]1NCC[C@H](C(F)F)[C@H](F)[C@@H]1Cl, C9H16ClF3N2

Vibrational wavenumbers, cm⁻¹: 41, 65, 77, 92, 125, 150, 169, 195, 224, 233, 239, 260, 270, 285, 298, 341, 354, 424, 444, 449, 479, 518, 549, 574, 678, 723, 777, 797, 859, 889, 909, 950, 969, 1045, 1067, 1078, 1081, 1088, 1109, 1128, 1138, 1149, 1164, 1172, 1182, 1191, 1209, 1245, 1254, 1296, 1319, 1320, 1341, 1343, 1367, 1368, 1396, 1403, 1406, 1413, 1427, 1444, 1448, 1463, 1483, 1491, 1494, 1507, 1511, 1519, 1534, 2965, 2999, 3004, 3009, 3048, 3071, 3074, 3079, 3084, 3088, 3092, 3108, 3112, 3121, 3126, 3546
Zero-point energy: 162.3 kcal/mol
Entropy at 298.15 K (vibrations below 60 cm^-1 counted as 60): 517.1 J/(mol K)
Rotational constants (GHz): 0.871, 0.337, 0.293

## CN(C)[C@H]1NCC[C@H](C(F)F)[C@@H](F)[C@H]1Cl, C9H16ClF3N2

Vibrational wavenumbers, cm⁻¹: 49, 68, 83, 100, 114, 151, 167, 191, 206, 226, 229, 260, 298, 319, 336, 338, 370, 434, 448, 489, 506, 540, 558, 616, 656, 723, 766, 790, 854, 877, 912, 945, 992, 1013, 1035, 1040, 1068, 1083, 1092, 1123, 1136, 1140, 1169, 1180, 1191, 1204, 1227, 1259, 1265, 1291, 1292, 1313, 1332, 1346, 1365, 1374, 1391, 1398, 1402, 1409, 1420, 1438, 1442, 1469, 1492, 1496, 1500, 1505, 1512, 1519, 1529, 2876, 2939, 2945, 3045, 3054, 3058, 3084, 3090, 3094, 3098, 3103, 3118, 3127, 3136, 3170, 3516
Zero-point energy: 162.3 kcal/mol
Entropy at 298.15 K (vibrations below 60 cm^-1 counted as 60): 513.6 J/(mol K)
Rotational constants (GHz): 0.910, 0.340, 0.304